Distorted molecules: calculated positions (Å) and forces (eV/Å, ±0.009); atoms in the order of the SMILES, hydrogens last

CC(=O)Oc1cc(Cc2ccccc2)on1:

Energy above the relaxed shape: 8.179 eV

atom	x (Å)	y (Å)	z (Å)	Fx (eV/Å)	Fy (eV/Å)	Fz (eV/Å)
C1	-4.830	0.900	1.218	1.854	-0.209	2.483
C2	-3.471	0.990	0.495	-4.133	-4.047	0.879
O3	-2.670	1.648	0.966	5.097	3.921	1.124
O4	-3.288	-0.010	-0.411	-1.372	-0.297	-0.186
C5	-2.158	-0.223	-1.142	-0.157	3.463	8.198
C6	-0.813	-0.047	-0.627	-2.653	1.096	6.617
C7	-0.146	-0.323	-1.656	2.506	-3.710	-5.840
C8	1.234	-0.602	-2.088	0.371	-1.150	8.533
C9	2.110	-0.457	-0.706	1.480	-0.238	0.768
C10	2.637	0.946	-0.271	-2.349	-4.045	1.237
C11	3.208	1.092	1.038	-3.439	-15.337	-7.833
C12	3.551	-0.121	1.643	2.184	2.213	5.191
C13	3.205	-1.387	1.343	-3.323	-2.335	-4.892
C14	2.400	-1.723	0.103	7.105	22.199	7.093
O15	-0.948	-0.668	-2.727	-1.179	0.974	-0.114
N16	-2.323	-0.435	-2.306	1.109	-2.412	-7.121
H17	-4.983	-0.113	1.687	0.420	0.923	-0.621
H18	-4.808	1.681	2.096	-0.230	-1.428	-2.104
H19	-5.566	1.019	0.517	-2.255	0.597	-1.356
H20	-0.502	0.143	0.480	-0.673	-0.293	-2.617
H21	1.466	-1.519	-2.477	-0.058	-2.081	-1.363
H22	1.418	0.186	-2.588	2.246	5.058	-4.442
H23	2.147	1.792	-0.728	0.401	0.169	-0.493
H24	3.348	1.923	1.226	3.002	13.881	4.551
H25	4.114	0.058	2.697	-1.234	-0.776	-2.425
H26	3.296	-2.310	1.829	1.148	-0.449	1.746
H27	2.114	-2.417	-0.270	-5.866	-15.686	-7.012

Bond to hydrogen, length, relaxed length, force on H away from its neighbour:
C1–H17 1.127 1.089 -1.145
C1–H18 1.175 1.082 -2.525
C1–H19 1.023 1.088 2.620
C6–H20 1.165 1.072 -2.713
C8–H21 1.023 1.091 2.371
C8–H22 0.951 1.092 6.960
C10–H23 1.079 1.081 0.159
C11–H24 0.863 1.082 14.837
C12–H25 1.208 1.080 -2.805
C13–H26 1.047 1.081 1.306
C14–H27 0.838 1.082 18.110

Nc1ccc(/C=C/CC=O)cc1:

Energy above the relaxed shape: 5.048 eV

atom	x (Å)	y (Å)	z (Å)	Fx (eV/Å)	Fy (eV/Å)	Fz (eV/Å)
N1	1.390	-2.716	-3.236	-2.911	-0.938	3.486
C2	1.009	-1.800	-2.246	1.253	2.125	0.681
C3	-0.275	-2.005	-1.402	9.654	-3.760	-10.518
C4	-0.456	-1.187	-0.562	-4.356	12.588	10.475
C5	0.147	0.164	-0.387	3.965	-1.916	0.550
C6	-0.149	1.131	0.783	9.061	-1.590	-8.461
C7	-1.162	1.106	1.426	-6.854	3.138	7.719
C8	-1.350	2.216	2.499	-2.798	0.882	0.559
C9	-1.266	1.607	3.958	-3.975	1.004	-2.807
O10	-2.248	1.412	4.665	2.076	0.261	-0.478
C11	1.486	0.245	-0.964	-1.587	1.651	-1.149
C12	1.958	-0.613	-2.011	-5.021	-3.382	1.082
H13	1.963	-2.388	-3.894	2.695	1.507	-2.856
H14	0.708	-3.344	-3.613	-0.318	-0.059	0.146
H15	-0.679	-2.841	-1.644	-3.249	-5.155	-0.897
H16	-1.347	-1.170	0.053	-0.303	-0.850	0.205
H17	0.594	1.918	0.887	0.010	-0.195	-0.006
H18	-1.909	0.414	1.333	-1.834	-1.588	-0.154
H19	-0.604	3.072	2.392	-0.873	-1.272	0.010
H20	-2.450	2.636	2.396	2.165	-0.534	0.156
H21	-0.295	1.270	3.971	2.617	-1.367	1.895
H22	1.973	1.236	-0.818	0.058	-0.947	0.055
H23	2.758	-0.527	-2.719	0.526	0.401	0.309

Bond to hydrogen, length, relaxed length, force on H away from its neighbour:
N1–H13 0.932 1.007 4.203
N1–H14 1.001 1.006 0.199
C3–H15 0.960 1.082 6.086
C4–H16 1.083 1.080 0.352
C6–H17 1.087 1.087 -0.135
C7–H18 1.023 1.084 2.429
C8–H19 1.140 1.093 -1.527
C8–H20 1.182 1.090 -2.218
C9–H21 1.028 1.106 2.944
C11–H22 1.114 1.082 -0.810
C12–H23 1.072 1.081 0.221

C=CCC(=O)NCP(C)C:

Energy above the relaxed shape: 0.319 eV

atom	x (Å)	y (Å)	z (Å)	Fx (eV/Å)	Fy (eV/Å)	Fz (eV/Å)
C1	1.811	2.731	0.198	0.220	-1.350	-1.200
C2	1.826	1.431	0.545	-0.023	1.126	0.237
C3	2.333	0.321	-0.271	0.947	-0.166	-0.987
C4	1.296	-0.675	-0.759	0.137	-0.321	-0.088
O5	1.540	-1.861	-0.933	0.065	0.236	0.169
N6	0.104	-0.124	-1.056	-0.569	1.836	0.590
C7	-1.039	-0.913	-1.444	1.620	-1.210	0.357
P8	-2.234	-1.384	-0.149	-0.237	-0.581	0.953
C9	-2.646	0.270	0.541	2.187	0.516	0.464
C10	-1.085	-2.030	1.214	-1.676	-0.755	-1.551
H11	2.155	3.044	-0.795	-0.057	-0.120	0.436
H12	1.372	3.463	0.812	-0.260	0.755	0.744
H13	1.485	1.155	1.522	-0.328	-0.024	0.499
H14	3.102	-0.247	0.252	-0.105	-0.044	0.039
H15	2.817	0.735	-1.173	-0.132	-0.212	0.211
H16	-0.041	0.877	-0.814	0.280	-1.338	-0.279
H17	-1.541	-0.399	-2.215	-0.776	0.439	-1.038
H18	-0.583	-1.849	-1.839	-0.597	0.500	0.078
H19	-3.136	0.876	-0.190	-0.450	0.302	-0.523
H20	-1.688	0.827	0.842	-1.260	-0.703	-0.249
H21	-3.274	0.192	1.412	-0.240	-0.116	0.309
H22	-0.610	-2.946	0.833	-0.132	0.338	0.344
H23	-1.711	-2.222	2.082	0.094	-0.147	0.026
H24	-0.380	-1.289	1.425	1.290	1.038	0.463

Bond to hydrogen, length, relaxed length, force on H away from its neighbour:
C1–H11 1.097 1.083 -0.447
C1–H12 1.051 1.080 1.069
C2–H13 1.071 1.085 0.566
C3–H14 1.090 1.088 -0.032
C3–H15 1.104 1.091 -0.310
N6–H16 1.040 1.005 -1.392
C7–H17 1.054 1.090 1.343
C7–H18 1.114 1.089 -0.692
C9–H19 1.069 1.090 0.735
C9–H20 1.148 1.092 -1.457
C9–H21 1.077 1.089 0.398
C10–H22 1.100 1.089 -0.458
C10–H23 1.087 1.089 -0.007
C10–H24 1.044 1.091 1.701

CC(=O)/C=N\C(=O)CS:

Energy above the relaxed shape: 6.134 eV

atom	x (Å)	y (Å)	z (Å)	Fx (eV/Å)	Fy (eV/Å)	Fz (eV/Å)
C1	-2.498	1.103	-0.748	4.089	-12.750	-1.146
C2	-1.090	0.453	-0.326	0.576	8.017	-2.725
O3	-0.235	1.381	-0.353	-0.256	-2.908	1.133
C4	-0.753	-0.952	-0.329	-5.823	-0.482	0.815
N5	0.379	-1.360	-0.194	0.462	-3.433	-0.531
C6	1.525	-0.767	-0.289	3.525	3.992	-6.317
O7	1.999	-0.379	-1.492	-1.854	-2.229	5.768
C8	2.214	-0.569	1.028	8.727	1.427	-13.213
S9	1.411	-0.122	2.186	-6.931	-0.057	13.050
H10	-2.470	1.951	-1.090	0.078	9.338	-1.921
H11	-3.054	0.523	-0.172	-4.180	-0.738	2.784
H12	-2.588	0.476	-1.742	-0.159	0.877	1.271
H13	-1.737	-1.580	-0.315	2.140	0.325	-0.100
H14	2.748	-1.443	0.995	1.499	-2.308	1.468
H15	3.065	0.238	0.661	-1.579	-1.899	0.844
H16	1.089	1.077	2.059	-0.314	2.830	-1.181

Bond to hydrogen, length, relaxed length, force on H away from its neighbour:
C1–H10 0.915 1.084 9.377
C1–H11 0.989 1.090 4.406
C1–H12 1.179 1.092 -1.526
C4–H13 1.167 1.086 -1.980
C8–H14 1.025 1.092 2.702
C8–H15 1.229 1.086 -2.593
S9–H16 1.248 1.336 2.920